**Bond strengths, computed (isolated molecules, 298.15 K, machine-learned potential, ±2 kJ/mol)**

**O=C1OC([N+](=O)[O-])CC1Br**

bond: radicals formed; bond dissociation enthalpy (kJ/mol)
C-H: O=C1OC([N+](=O)[O-])[CH]C1Br + hydrogen atom, [H]; 413
C-H: O=C1O[C]([N+](=O)[O-])CC1Br + hydrogen atom, [H]; 406
C-H: O=C1OC([N+](=O)[O-])C[C]1Br + hydrogen atom, [H]; 384
C-Br: O=C1[CH]CC([N+](=O)[O-])O1 + bromine atom, [Br]; 255
C-N: O=C1O[CH]CC1Br + O=[N+][O-]; 241

**O=C1OC([N+](=O)[O-])CC1C(F)(F)F**

C-F: O=C1OC([N+](=O)[O-])CC1[C](F)F + fluorine atom, [F]; 528
C-H: O=C1OC([N+](=O)[O-])[CH]C1C(F)(F)F + hydrogen atom, [H]; 424
C-H: O=C1OC([N+](=O)[O-])C[C]1C(F)(F)F + hydrogen atom, [H]; 413
C-H: O=C1O[C]([N+](=O)[O-])CC1C(F)(F)F + hydrogen atom, [H]; 410
C-C: O=C1[CH]CC([N+](=O)[O-])O1 + F[C](F)F; 380
C-N: O=C1O[CH]CC1C(F)(F)F + O=[N+][O-]; 243